Calculated forces (±0.009 eV/Å), one bond to hydrogen stretched or pressed. Atoms in the order of the SMILES, hydrogens last

molecule	bond	relaxed length (Å)	length (Å)	force on H, away from its neighbour (eV/Å)	energy above the relaxed shape (eV)
Fc1ccc(COCCc2ccccc2)cc1	C15–H30	1.083	1.408	-4.685	1.026
CC(=O)c1cccnc1-c1ccc(C#N)cc1	C11–H24	1.080	1.189	-2.844	0.172